**Acidities, calculated (gas phase, 298.15 K, ±2 kJ/mol)**

**O=CCC(=O)C=O**

ion formed	atom	deprotonation enthalpy (kJ/mol)
O=C[CH-]C(=O)C=O	C	1364.6

**Fc1cccc(NCc2ccccc2)c1**

ion formed	atom	deprotonation enthalpy (kJ/mol)
Fc1cccc([N-]Cc2ccccc2)c1	N	1482.7

**CC(=O)NCC(C)CCc1ccccc1**

ion formed	atom	deprotonation enthalpy (kJ/mol)
CC(=O)[N-]CC(C)CCc1ccccc1	N	1482.0
[CH2-]C(=O)NCC(C)CCc1ccccc1	C	1552.6

**CON1CCN(S(C)(=O)=O)CC1**

ion formed	atom	deprotonation enthalpy (kJ/mol)
[CH2-]S(=O)(=O)N1CCN(OC)CC1	C	1520.6

**C[Si](C)(C)C1CCC1N**

ion formed	atom	deprotonation enthalpy (kJ/mol)
C[Si](C)(C)C1CCC1[NH-]	N	1615.5

**N#CC(N)NC(=O)c1ccccc1**

ion formed	atom	deprotonation enthalpy (kJ/mol)
N#CC(N)[N-]C(=O)c1ccccc1	N	1402.2
N#CC([NH-])NC(=O)c1ccccc1	N	1521.5
N#C[C-](N)NC(=O)c1ccccc1	C	1522.6